# Computed geometry (gas phase, Å, at the energy minimum)

45
C14H25N3O3
C -1.907 -1.922 -0.908
H -3.630 3.143 1.513
O -1.732 2.628 0.861
H -0.281 -1.387 -2.158
H -4.431 -3.006 0.626
C -2.627 -5.157 0.133
H -2.937 2.806 -0.801
H 2.038 -0.681 -1.315
H 2.514 1.500 2.524
O -0.439 -0.142 -0.507
H -1.338 1.826 -2.335
H 5.149 0.714 -0.059
C 2.427 1.148 -0.212
C 3.448 1.152 2.085
O 0.951 0.934 -2.027
C 3.209 0.340 0.818
H 2.600 -0.535 1.072
H 0.915 2.619 0.404
H -2.601 1.145 -0.275
H 3.974 0.559 2.834
N -2.605 -3.747 -0.174
H -1.652 -0.267 -2.191
H 5.102 -0.703 0.989
H -3.084 1.510 1.956
C -1.040 -0.899 -1.547
H -2.544 -5.733 -0.783
C 4.538 -0.140 0.245
N -3.110 -1.625 -0.342
H -1.801 -5.404 0.794
C 2.163 0.389 -1.514
H -2.373 2.935 2.752
C 1.007 1.550 0.235
C 0.099 1.110 -0.916
H 4.061 2.028 1.862
H 4.400 -0.781 -0.625
N -1.562 -3.198 -0.831
C -0.985 2.093 -1.338
C -3.510 -2.798 0.108
H 2.928 0.524 -2.275
H -3.569 -5.386 0.624
C -2.763 2.546 1.816
C -2.164 2.142 -0.395
H 0.697 1.040 1.145
H -0.529 3.080 -1.420
H 2.999 2.050 -0.448
SMILES: COCC[C@]1(OCc2ncn(C)n2)C[C@@H](C(C)C)CO1

35
C12H19ClFNO
C 1.101 -1.793 -0.913
C -0.128 1.866 -0.518
F 0.918 -3.903 0.090
C 2.935 -2.819 0.367
H -3.802 2.438 0.966
H 2.680 -0.193 -2.360
H -0.067 2.040 -1.591
C -0.431 0.011 1.176
H -4.530 1.802 -0.527
C -0.413 -1.462 1.577
H -0.861 -0.092 -0.865
C 1.766 0.314 -2.055
H 1.026 0.177 -2.847
C 0.965 -2.111 1.634
C -1.396 2.523 -0.013
H 1.986 1.375 -1.975
H 1.697 -2.148 -1.754
C 1.469 -2.638 0.298
C 1.268 -0.275 -0.737
H 0.957 -2.961 2.315
C -0.060 0.355 -0.266
N 4.086 -2.910 0.413
H -1.073 -2.009 0.898
H 2.033 -0.075 0.021
H -3.813 3.429 -0.508
H -1.427 3.567 -0.346
H -0.862 -1.529 2.567
H 0.726 2.366 -0.055
Cl 0.604 0.936 2.340
H -1.434 0.390 1.359
H 1.686 -1.398 2.032
C -3.723 2.408 -0.125
O -2.509 1.820 -0.530
H -1.435 2.531 1.082
H 0.062 -2.030 -1.145
SMILES: COCC[C@H]1[C@H](C)C[C@@](F)(C#N)CC[C@H]1Cl

35
C12H19ClFNO
H 3.201 -0.129 0.474
C -1.813 -0.745 0.021
H 0.823 1.748 -2.433
O -1.073 2.086 -1.691
H 0.033 1.410 0.486
H -2.738 -1.128 -0.408
F -0.992 0.500 2.407
C 0.686 1.166 -0.352
H 1.266 -0.483 -1.564
C -0.573 -0.827 2.265
H 0.998 -2.221 0.258
H 1.702 1.419 -0.040
H -1.132 3.975 -2.537
H -1.172 -2.522 1.096
H -2.486 -1.634 1.842
H 3.144 -1.488 -0.651
C -0.716 -1.434 3.606
C 0.652 -0.334 -0.670
H -1.023 2.628 -3.691
C 2.820 -1.141 0.329
C 0.915 -0.833 1.876
H -2.537 2.921 -2.807
C 1.297 -1.187 0.438
H 1.305 0.149 2.151
C 0.329 2.078 -1.509
H 3.283 -1.777 1.083
H 1.424 -1.551 2.521
C -1.453 2.949 -2.738
C -1.543 -1.518 1.309
H 0.671 3.098 -1.297
H -1.989 0.306 0.251
N -0.815 -1.946 4.637
Cl -0.649 -2.499 -1.700
H -1.095 -0.227 -1.905
C -0.749 -0.809 -1.057
SMILES: COCC[C@H]1[C@@H](C)C[C@](F)(C#N)CC[C@@H]1Cl

43
C11H23BBrFN2O4
O 3.681 -0.355 0.840
H -4.148 0.167 -3.285
C 2.749 1.871 1.542
H -0.044 -0.791 2.050
C -0.960 1.897 -1.215
O 0.810 1.235 0.337
O 0.967 -2.600 2.032
C -3.341 -0.520 -3.032
H -2.748 -0.687 -3.933
F 1.004 0.716 -1.866
H 3.754 -1.296 1.008
C 1.990 2.068 0.238
Br -0.017 3.507 -2.040
C -1.362 -0.917 -1.557
H -1.260 1.239 -3.227
C 0.117 0.859 -0.797
C -1.855 1.373 -2.322
H 1.691 3.102 0.091
H -0.981 -2.187 1.479
H -1.091 2.488 0.706
H 2.278 -1.229 2.747
H -3.787 -1.471 -2.741
C 0.413 -1.391 0.045
C 0.525 -3.102 3.280
H 0.368 -2.289 3.995
H -2.333 3.022 -0.261
H -1.785 -1.850 -1.184
H 1.439 -1.034 0.022
H 3.702 2.396 1.452
H 2.195 2.320 2.366
N -1.693 2.265 -0.075
B 2.958 0.329 1.784
H -2.619 2.121 -2.540
H -3.084 0.204 -1.021
H 1.295 -3.771 3.654
H -0.409 -3.656 3.164
H 0.375 -2.294 -0.567
N -0.502 -0.386 -0.503
H -0.781 -1.157 -2.461
O 2.376 -0.274 2.856
C 0.007 -1.714 1.468
H 2.585 1.745 -0.612
C -2.478 0.044 -1.915
SMILES: COCCN1C[C@H](C)C[C@](N)(Br)[C@@]1(F)OCCB(O)O

43
C11H23BBrFN2O4
H 2.130 1.915 0.395
C -3.958 1.535 -1.074
H 3.657 1.314 1.037
C 2.145 2.115 3.166
C -0.181 -2.746 -0.443
H 2.287 -0.588 -1.935
H -0.286 -2.924 0.624
C -0.483 0.738 -0.238
H 3.172 0.772 -1.602
C 2.601 1.079 0.920
H 1.594 2.012 4.102
C -1.505 -2.358 -1.080
B -1.382 -1.959 -2.606
H -2.152 -3.239 -1.018
H -2.396 0.178 0.582
H 2.360 0.030 2.760
O -0.804 -2.867 -3.446
O 0.839 -1.745 -0.655
C -1.954 1.015 0.032
H -4.501 0.782 -0.497
Br 4.047 -1.354 0.379
F 1.421 -1.725 1.517
H -2.164 -0.154 -2.484
C 1.928 0.904 2.273
C 2.444 -0.156 0.028
C 0.425 0.665 2.055
H -2.097 1.923 0.629
N 0.096 -0.076 0.823
O -2.599 1.173 -1.222
H 0.053 1.680 -0.390
H -4.046 2.500 -0.569
H -0.073 1.635 1.985
H 1.802 3.027 2.673
H -4.385 1.607 -2.069
H 0.006 0.147 2.918
H 0.215 -3.643 -0.913
H 3.200 2.238 3.410
O -1.829 -0.789 -3.134
C 1.162 -0.951 0.407
H -0.773 -2.537 -4.347
H -1.987 -1.579 -0.492
H -0.404 0.186 -1.169
N 2.373 0.218 -1.331
SMILES: COCCN1C[C@H](C)C[C@@](N)(Br)[C@]1(F)OCCB(O)O

43
C13H25N3O2
N 0.931 -0.677 1.139
N -2.357 1.273 -1.354
C -1.497 -2.037 -0.074
H -0.084 1.775 -0.051
C 0.637 -2.106 1.341
C 4.558 2.424 1.472
H 1.189 -2.708 0.596
H -2.046 -4.282 1.434
H -1.519 -0.041 0.681
H -1.740 -0.771 -2.911
O -1.553 2.672 -2.928
C -0.997 -3.987 1.461
C 0.377 -0.371 -0.163
O 4.128 1.086 1.415
H -3.074 1.102 -0.673
N -0.935 -0.222 -2.637
H 2.417 1.523 0.357
C -0.849 -2.487 1.249
H -1.367 -1.964 2.059
H 2.886 -0.937 0.352
H 5.639 2.416 1.573
H 2.218 1.466 2.117
C 2.370 -0.471 1.206
C -1.127 -0.582 -0.188
C -1.183 0.411 -1.365
C -2.443 2.370 -2.147
H 1.010 -2.391 2.326
H -0.474 -4.538 0.677
H 4.285 2.966 0.561
H -1.078 -2.603 -0.910
H -2.573 -2.227 -0.041
H -3.454 4.229 -1.999
C -3.713 3.175 -2.032
H -0.584 -4.296 2.421
H 0.836 -1.010 -0.933
C 0.140 1.015 -0.798
H -0.808 0.503 -3.334
H 2.747 -0.946 2.113
H -4.304 2.915 -1.156
H 4.120 2.944 2.331
C 2.728 0.998 1.267
H 0.857 1.384 -1.526
H -4.312 3.005 -2.926
SMILES: COCCN1C[C@H](C)C[C@H]2[C@H]1C[C@]2(N)NC(C)=O